Acidities of O=C(O)CCCCCl (calculated, gas phase, 298.15 K, machine-learned potential, ±0.02 eV)

ion formed: atom | deprotonation enthalpy (eV)
O=C([O-])CCCCCl: O | 14.760
O=C(O)[CH-]CCCCl: C | 15.795